# Isomers (computed, isolated molecules, 298.15 K)

## C8H17BrO2Si (±0.5 kcal/mol)

isomer: ΔH relative to the lowest isomer listed (kcal/mol)
- C[Si](C)(C)[C@H](Br)CCCC(=O)O: 0.0
- C[Si](C)(C)CC[C@H](Br)CC(=O)O: 0.2

## C7H9Cl (±0.4 kcal/mol)

- ClCC1C=CCC=C1: 1.8
- C[C@@H]1C=C[C@@H](Cl)C=C1: 0.0
- C=CCC1=C[C@H]1CCl: 52.2

## C10H16N6O6S (±1 kcal/mol)

- C[C@H]1C[C@@](NC(=O)c2nn[nH]n2)(S(N)(=O)=O)OCC[C@@H]1C(=O)O: 0.0
- NC(=O)[C@H]1CNCC[C@@H]1S(=O)(=O)[C@H](NO)C(=O)Nc1ncon1: 38.7

## C10H10F2N4O2S2 (±0.3 kcal/mol)

- O=C(N[C@H]1CSCS1)c1ccnnc1C(F)(F)/C=N/O: 0.0
- O=C(N[C@H]1CSCS1)c1ccnnc1C(F)(F)/C=N\O: 3.2

## C11H8F3NO (±0.3 kcal/mol)

- N#C/C=C\[C@H](O)c1ccc(C(F)(F)F)cc1: 0.0
- N#C/C=C/[C@H](O)c1ccc(C(F)(F)F)cc1: 0.1

## C13H9F3N2O2 (±0.9 kcal/mol)

- CC(=O)c1cccc2cc(/C(=N\O)C(F)(F)F)cnc12: 41.5
- O/N=C/c1cccc2ccnc(/C=C/OC(F)(F)F)c12: 54.2
- O=C(Nc1cccc(OC(F)(F)F)c1)c1cccnc1: 0.0